Electron affinities of radicals (computed, gas phase, 298.15 K, ±1.8 kJ/mol)

| radical | anion | electron affinity (kJ/mol) |
| --- | --- | --- |
| C=CC[N]C(=O)OCF | C=CC[N-]C(=O)OCF | 301 |
| CC[CH]C(=O)CF | CC[CH-]C(=O)CF | 189 |
| CCCC(=O)[CH]F | CCCC(=O)[CH-]F | 170 |